Calculated reaction energies (gas phase, 298.15 K, ±3 kJ/mol):

reaction                                                                            ΔH (kJ/mol)  ΔG (kJ/mol)
COP(=O)(OC)OCCCO + ClCl (chlorine) = COP(=O)(OC)OC(Cl)CCO + Cl (hydrogen chloride)  -110.5       -111.2
COP(=O)(OC)OCCCO + O (water) = COP(=O)(O)OC + OCCCO                                 24.8         13.6
COP(=O)(OC)OCCCO = C=CCOP(=O)(OC)OC + O (water)                                     58.1         5.4
COP(=O)(OC)OCCCO = COP(=O)(OC)OCCC=O + [H][H] (hydrogen)                            88.6         46.6